# Computed reaction energies (isolated molecules, 298.15 K, from a machine-learned potential, ±0.9 kcal/mol)

| reaction | type | heat of reaction (kcal/mol) | ΔG (kcal/mol) |
| --- | --- | --- | --- |
| O=S(=O)(c1ncncc1Cl)c1cccc2ncccc12 + Cl -> O=S(=O)(c1ccncn1)c1cccc2ncccc12 + ClCl | reverse of the chlorination of the aromatic ring | 23.4 | 22.7 |
| O=S(=O)(c1cnc(Cl)nn1)N(B(O)O)c1csc2nnccc12 + Cl -> O=S(=O)(c1cncnn1)N(B(O)O)c1csc2nnccc12 + ClCl | reverse of the chlorination of the aromatic ring | 24.8 | 24.0 |
| O=[N+]([O-])c1cc(S(=O)(=O)c2cnnc(C(F)F)n2)[nH]n1 + O -> O=S(=O)(c1cnnc(C(F)F)n1)c1ccn[nH]1 + O[N+](=O)[O-] | reverse of the nitration of the aromatic ring with nitric acid | 22.9 | 21.3 |
| O=S(=O)(c1csnc1Cl)C1CCCS1 + Cl -> O=S(=O)(c1cnsc1)C1CCCS1 + ClCl | reverse of the chlorination of the aromatic ring | 26.3 | 25.5 |
| O=S(=O)(c1ncoc1Cl)C1CCCCNC1 + Cl -> O=S(=O)(c1cocn1)C1CCCCNC1 + ClCl | reverse of the chlorination of the aromatic ring | 22.2 | 21.8 |
| O=S(=O)(c1n[nH]c(B(O)O)n1)c1nc(Cl)ns1 + Cl -> O=S(=O)(c1n[nH]c(B(O)O)n1)c1ncns1 + ClCl | reverse of the chlorination of the aromatic ring | 26.5 | 25.7 |
| O=S(=O)(c1ncon1)C1CCC(Cl)CC1 + Cl -> O=S(=O)(c1ncon1)C1CCCCC1 + ClCl | reverse of the chlorination of a saturated carbon | 31.1 | 30.4 |
| CCCCS(=O)(=O)c1nnc(C=NO)c(F)c1Cl -> O=S(=O)(c1nnc(C=NO)c(F)c1Cl)C1CCC1 + [H][H] | reverse of the opening of the four-membered ring with hydrogen | 32.6 | 25.0 |
| O=Cn1ccnc1S(=O)(=O)C1CCC(S(=O)(=O)c2nnn[nH]2)CN1 + [H][H] -> O=S(=O)(c1nnn[nH]1)C1CCC(S(=O)(=O)c2nccn2CO)NC1 | reverse of the loss of hydrogen from the alcohol | -22.2 | -11.1 |
| NC#CN1CSCC1O + 2 O -> O=[N+]([O-])C#CN1CSCC1O + 3 [H][H] | reverse of the reduction of the nitro group with hydrogen | 118.8 | 114.9 |